**Calculated geometry (isolated molecules, Å, at the energy minimum)**

24
C10H10N2O2
H 1.477 2.342 -1.043
C 0.989 -2.278 0.251
N 0.216 1.293 0.160
H 0.272 2.344 -3.019
H -1.413 2.925 -2.970
N 1.165 4.262 1.458
H 1.193 -4.345 0.767
C 0.585 2.543 -0.444
C 0.584 -3.458 0.857
O 1.497 0.059 -1.238
C 0.906 3.523 0.609
C -0.644 2.388 -2.426
H -0.927 -4.421 2.040
C -1.394 -2.359 1.684
C 0.706 0.104 -0.314
H -2.328 -2.393 2.226
H -0.371 1.308 0.974
H -1.624 -0.302 1.158
C -0.608 -3.500 1.575
C -0.985 -1.172 1.087
O -0.428 3.113 -1.222
H 1.902 -2.225 -0.323
C 0.212 -1.126 0.372
H -0.982 1.373 -2.220
SMILES: CO[C@@H](C#N)NC(=O)c1ccccc1

25
C10H11NO3
C -0.810 -1.068 1.518
O 1.354 -0.432 -2.987
C -1.323 -1.394 2.768
H 0.458 1.335 -2.439
C -1.362 -0.438 3.777
H -0.893 -0.746 -1.041
H -1.764 -0.693 4.747
H -1.687 -2.395 2.955
C -0.876 0.844 3.539
H 2.763 0.969 -2.388
N -0.093 -0.138 -1.115
C -0.353 1.169 2.295
C -0.884 -0.067 -3.391
H -0.762 -1.829 0.752
O -1.952 -0.482 -3.019
C 2.585 -0.107 -2.356
C 0.247 0.637 -0.039
C -0.328 0.218 1.276
O 0.984 1.602 -0.143
C 0.260 0.256 -2.443
H -0.650 0.083 -4.455
H 0.041 2.154 2.090
H -0.902 1.587 4.323
H 3.360 -0.631 -2.907
H 2.589 -0.433 -1.316
SMILES: CO[C@@H](C=O)NC(=O)c1ccccc1

23
C9H10FNO2
C -0.893 -0.238 1.071
N 0.501 0.327 -0.829
H 2.891 2.530 -2.890
C -0.619 -2.252 2.370
H 0.661 -0.658 -0.942
C -0.426 0.775 0.077
O 2.196 0.686 -2.246
O -0.829 1.922 0.080
H -0.023 -3.107 2.652
H 0.846 -1.511 0.998
C -0.136 -1.354 1.425
H 3.816 1.092 -3.377
C 2.820 1.496 -3.235
H -2.694 0.859 1.398
C -2.132 -0.022 1.673
H 0.979 2.201 -1.541
H -2.240 -2.745 3.685
H 2.268 1.461 -4.171
C -2.618 -0.927 2.606
F 0.109 1.110 -2.954
H -3.584 -0.763 3.062
C -1.863 -2.043 2.954
C 0.970 1.161 -1.864
SMILES: CO[C@@H](F)NC(=O)c1ccccc1

28
C11H13NO3
H -2.935 -0.815 -1.771
O -0.606 -1.528 2.561
H -4.118 0.248 -0.960
C 1.508 0.867 -0.673
O -2.791 -0.615 0.289
C 0.283 0.024 -0.824
H 1.464 1.360 -2.747
H -2.501 -3.602 1.178
H -1.327 -1.867 -0.427
C 1.992 1.504 -1.816
H 3.494 2.795 -2.631
C 3.129 2.297 -1.745
C -1.444 -1.838 1.745
C -2.492 -2.879 1.994
C 2.187 1.012 0.536
H 3.861 1.896 1.540
H -0.100 0.158 1.194
C 3.333 1.797 0.603
O -0.051 -0.441 -1.901
H -3.469 -2.400 2.007
H 1.855 0.492 1.425
C 3.800 2.445 -0.535
H 4.689 3.057 -0.480
H -2.299 -3.375 2.939
C -1.492 -1.143 0.379
N -0.450 -0.170 0.310
H -2.440 0.788 -1.202
C -3.080 -0.068 -0.990
SMILES: CO[C@@H](NC(=O)c1ccccc1)C(C)=O

27
C10H13NO2S
H 1.683 -0.358 1.328
H -0.264 -0.971 1.046
C 2.656 2.880 1.281
O -0.743 0.640 -1.626
H 3.323 1.145 2.357
H -1.706 -1.499 -1.453
C 0.775 1.184 0.119
H 1.202 -2.545 -0.938
C -3.521 -0.589 0.068
N -0.609 -0.805 0.117
H -2.992 0.305 0.400
C 0.829 2.528 -0.248
H -4.438 -0.701 0.637
C -1.552 -1.756 -0.403
O -2.753 -1.759 0.309
H -3.752 -0.490 -0.994
H 0.134 2.885 -0.994
C 2.619 1.537 1.637
H 3.385 3.538 1.733
C 0.500 -3.278 -1.329
H 0.195 -2.997 -2.335
C -0.255 0.331 -0.552
C 1.761 3.374 0.337
C 1.679 0.690 1.060
S -0.931 -3.449 -0.250
H 1.793 4.417 0.054
H 0.982 -4.252 -1.363
SMILES: CO[C@@H](NC(=O)c1ccccc1)SC

23
C9H11NO2
H -2.015 -1.058 -1.704
C -0.563 -0.526 0.414
C -0.055 -0.460 2.820
C -1.399 -0.190 -1.886
C -0.554 0.248 -0.867
H 0.902 2.855 -2.476
C 0.248 2.011 -2.308
C 1.835 -1.779 2.399
C -1.435 0.481 -3.100
H -2.098 0.143 -3.883
O -0.910 -1.694 0.451
H -0.656 -1.369 2.792
N -0.178 0.162 1.527
C 0.275 1.348 -1.086
C -0.612 1.583 -3.312
H 1.229 -2.685 2.461
H -0.429 0.221 3.579
O 1.271 -0.739 3.178
H 1.921 -1.490 1.349
H -0.634 2.101 -4.261
H 2.826 -1.969 2.801
H 0.060 1.132 1.438
H 0.972 1.675 -0.326
SMILES: COCNC(=O)c1ccccc1